Vibrations, computed (gas phase, harmonic):

NC(=O)[C@H]1CCC[C@@H]2SC[C@H]([N+](=O)[O-])[C@@H]2C1, C10H16N2O3S

Frequencies (harmonic, cm-1): 24, 42, 60, 82, 117, 125, 151, 198, 245, 252, 293, 299, 317, 332, 366, 387, 411, 445, 478, 514, 547, 557, 609, 640, 676, 708, 736, 769, 787, 807, 828, 868, 880, 914, 935, 957, 969, 988, 1023, 1039, 1058, 1081, 1098, 1107, 1142, 1165, 1175, 1200, 1214, 1233, 1242, 1261, 1271, 1295, 1303, 1316, 1340, 1362, 1364, 1377, 1381, 1387, 1403, 1406, 1419, 1436, 1480, 1496, 1504, 1507, 1518, 1599, 1632, 1757, 3022, 3034, 3037, 3046, 3049, 3053, 3069, 3082, 3087, 3092, 3093, 3098, 3113, 3152, 3602, 3735
Zero-point energy: 167.6 kcal/mol
Entropy at 298.15 K (vibrations below 60 cm^-1 counted as 60): 514.3 J/(mol K)
Rotational constants (GHz): 0.590, 0.495, 0.308

NC(=O)[C@H]1CCC[C@H]2SCCC[C@H]2C1, C11H19NOS

Frequencies (harmonic, cm-1): 35, 56, 83, 134, 158, 172, 182, 242, 251, 266, 291, 322, 357, 382, 405, 416, 456, 538, 560, 587, 603, 652, 698, 729, 758, 781, 809, 844, 848, 887, 902, 906, 955, 976, 985, 1019, 1034, 1054, 1064, 1089, 1095, 1110, 1131, 1149, 1173, 1183, 1197, 1220, 1248, 1266, 1273, 1282, 1298, 1307, 1327, 1342, 1348, 1371, 1376, 1379, 1386, 1396, 1401, 1411, 1436, 1470, 1485, 1486, 1496, 1497, 1504, 1517, 1625, 1762, 2986, 3005, 3015, 3016, 3021, 3028, 3030, 3032, 3033, 3042, 3064, 3065, 3070, 3081, 3089, 3104, 3104, 3606, 3750
Zero-point energy: 183.8 kcal/mol
Entropy at 298.15 K (vibrations below 60 cm^-1 counted as 60): 483.5 J/(mol K)
Rotational constants (GHz): 1.026, 0.418, 0.375

NC(=O)[C@H]1CCC[C@@H]2SCCC[C@H]2C1, C11H19NOS

Frequencies (harmonic, cm-1): 26, 58, 88, 106, 124, 149, 181, 233, 250, 268, 305, 319, 343, 352, 405, 418, 444, 502, 516, 563, 595, 638, 698, 722, 763, 809, 820, 841, 852, 886, 902, 926, 958, 973, 994, 1042, 1050, 1061, 1074, 1096, 1107, 1113, 1122, 1142, 1163, 1180, 1210, 1225, 1256, 1262, 1275, 1282, 1306, 1316, 1331, 1334, 1353, 1370, 1374, 1387, 1389, 1391, 1400, 1400, 1432, 1470, 1484, 1490, 1492, 1496, 1500, 1510, 1625, 1761, 3004, 3007, 3008, 3019, 3026, 3027, 3028, 3033, 3034, 3035, 3061, 3072, 3072, 3076, 3077, 3083, 3105, 3608, 3754
Zero-point energy: 183.6 kcal/mol
Entropy at 298.15 K (vibrations below 60 cm^-1 counted as 60): 490.7 J/(mol K)
Rotational constants (GHz): 1.196, 0.355, 0.299

NC(=O)[C@H]1CCCC[C@@H]1/C(=C/c1ncccn1)C(=O)O, C14H17N3O3

Frequencies (harmonic, cm-1): 27, 34, 60, 76, 81, 108, 118, 130, 142, 172, 195, 205, 267, 272, 290, 310, 337, 356, 406, 436, 466, 486, 518, 526, 533, 573, 618, 630, 641, 643, 675, 713, 758, 781, 803, 812, 813, 822, 860, 866, 883, 905, 917, 956, 977, 1004, 1009, 1012, 1024, 1066, 1071, 1093, 1110, 1114, 1119, 1145, 1149, 1170, 1198, 1221, 1231, 1249, 1263, 1280, 1303, 1317, 1319, 1327, 1352, 1362, 1370, 1378, 1391, 1394, 1424, 1435, 1464, 1471, 1488, 1492, 1496, 1508, 1606, 1620, 1643, 1695, 1758, 1785, 3015, 3018, 3026, 3036, 3043, 3056, 3076, 3078, 3082, 3094, 3175, 3179, 3190, 3222, 3544, 3687, 3754
Zero-point energy: 190.7 kcal/mol
Entropy at 298.15 K (vibrations below 60 cm^-1 counted as 60): 570.5 J/(mol K)
Rotational constants (GHz): 0.648, 0.213, 0.198

NC(=O)[C@H]1CCCC[C@@H]1/C(=C\c1ncccn1)C(=O)O, C14H17N3O3

Frequencies (harmonic, cm-1): 17, 31, 39, 54, 65, 87, 96, 116, 133, 185, 203, 212, 262, 273, 294, 329, 334, 346, 400, 407, 438, 461, 485, 497, 547, 581, 594, 627, 635, 640, 674, 690, 758, 778, 785, 809, 812, 831, 860, 871, 890, 907, 934, 959, 976, 1001, 1008, 1010, 1020, 1069, 1073, 1094, 1096, 1111, 1113, 1124, 1150, 1162, 1201, 1218, 1231, 1258, 1268, 1284, 1305, 1320, 1326, 1349, 1362, 1368, 1374, 1378, 1391, 1406, 1415, 1442, 1459, 1472, 1491, 1492, 1498, 1509, 1608, 1620, 1628, 1680, 1754, 1774, 3019, 3024, 3031, 3036, 3070, 3074, 3075, 3082, 3089, 3112, 3177, 3180, 3201, 3222, 3589, 3727, 3771
Zero-point energy: 190.6 kcal/mol
Entropy at 298.15 K (vibrations below 60 cm^-1 counted as 60): 579.2 J/(mol K)
Rotational constants (GHz): 0.456, 0.284, 0.243

NC(=O)[C@H]1CCCC[C@H]1C(O)(O)c1c[nH]nn1, C10H16N4O3

Frequencies (harmonic, cm-1): 30, 48, 58, 84, 118, 142, 175, 207, 239, 260, 275, 290, 308, 315, 332, 380, 406, 435, 450, 498, 521, 538, 574, 582, 601, 667, 696, 716, 735, 752, 779, 807, 829, 839, 871, 898, 922, 933, 972, 983, 1018, 1048, 1055, 1059, 1075, 1097, 1107, 1119, 1123, 1137, 1156, 1166, 1236, 1264, 1266, 1280, 1312, 1317, 1323, 1329, 1339, 1366, 1372, 1382, 1388, 1392, 1403, 1443, 1481, 1490, 1493, 1497, 1501, 1508, 1610, 1630, 1730, 3018, 3023, 3033, 3035, 3049, 3067, 3077, 3078, 3083, 3103, 3306, 3556, 3609, 3670, 3748, 3819
Zero-point energy: 173.1 kcal/mol
Entropy at 298.15 K (vibrations below 60 cm^-1 counted as 60): 519.3 J/(mol K)
Rotational constants (GHz): 0.893, 0.325, 0.285